A distorted molecule, calculated positions (bohr) and forces (hartree/bohr, ±0.00018). Atoms in the order of the SMILES, hydrogens last

**FC(F)(F)C/N=C/CCl**

Energy above the relaxed shape: 0.0080 hartree

14
positions, forces
F 2.563 5.025 -2.881 0.0008 -0.0029 -0.0053
C 2.103 3.489 -0.930 0.0101 0.0343 0.0177
F 0.302 4.658 0.459 0.0022 -0.0122 -0.0054
F 4.210 3.517 0.519 -0.0121 -0.0088 -0.0095
C 1.345 0.938 -1.841 0.0109 -0.0038 -0.0122
N 0.789 -0.652 0.234 -0.0207 -0.0188 0.0131
C -1.441 -1.588 0.308 0.0389 -0.0084 0.0566
C -2.155 -3.205 2.631 -0.0024 -0.0021 -0.0525
Cl -3.340 -6.166 1.349 0.0021 0.0059 0.0061
H 2.946 0.193 -2.905 0.0023 0.0001 0.0027
H -0.183 1.123 -3.175 -0.0099 0.0062 -0.0055
H -2.840 -1.247 -1.034 -0.0251 0.0052 -0.0263
H -0.546 -3.620 3.741 0.0136 -0.0014 0.0105
H -3.673 -2.386 3.656 -0.0108 0.0066 0.0099